Geometry and vibrations of CC(=O)N[C@@H]1CC[C@@]2(Cl)CSC[C@@H](C(=O)O[C@H]3CO3)C[C@H]12, C14H20ClNO4S, calculated (isolated molecules, Å, at the energy minimum)

Vibrational wavenumbers, cm⁻¹: 17, 32, 37, 44, 66, 73, 75, 92, 107, 142, 148, 169, 199, 208, 216, 248, 276, 292, 297, 341, 350, 357, 379, 416, 437, 445, 476, 497, 526, 569, 591, 604, 627, 644, 680, 724, 736, 771, 790, 812, 821, 841, 867, 884, 890, 911, 948, 951, 967, 976, 997, 1016, 1025, 1053, 1060, 1073, 1096, 1101, 1110, 1129, 1135, 1155, 1161, 1166, 1169, 1184, 1194, 1222, 1234, 1251, 1271, 1280, 1286, 1297, 1305, 1317, 1321, 1330, 1341, 1350, 1368, 1394, 1404, 1412, 1417, 1440, 1448, 1475, 1479, 1487, 1492, 1496, 1504, 1534, 1549, 1729, 1796, 3018, 3034, 3043, 3056, 3065, 3070, 3078, 3087, 3106, 3108, 3117, 3119, 3127, 3128, 3128, 3139, 3151, 3204, 3230, 3634
Zero-point energy: 9.129 eV
Entropy at 298.15 K (vibrations below 60 cm^-1 counted as 60): 632.7 J/(mol K)
Rotational constants (GHz): 0.351, 0.213, 0.155

41
CC(=O)N[C@@H]1CC[C@@]2(Cl)CSC[C@@H](C(=O)O[C@H]3CO3)C[C@H]12 C14H20ClNO4S
O 0.924 1.810 -2.159
H -1.996 3.536 -0.165
C -2.412 0.936 2.367
C 1.124 -2.288 -1.007
H -0.326 -0.263 -1.182
H 0.054 0.779 1.339
C 2.317 1.873 -2.297
C -0.837 -0.893 3.174
H 0.819 -2.969 -2.993
H -0.340 -2.849 2.414
H 2.098 2.039 -4.457
O 1.989 -1.443 -1.184
H 1.471 -0.935 1.058
C 0.137 -1.876 2.523
H -1.980 -0.168 -0.612
H -0.293 -0.075 3.652
O 2.829 3.091 -2.749
C 0.882 -3.400 -1.997
H -3.232 0.662 3.031
C 0.447 -1.294 1.126
H -1.470 1.856 -1.750
C -0.977 0.226 -0.460
H -0.986 2.832 1.079
C -0.510 -0.081 0.960
H 2.846 1.385 -1.491
C -1.681 2.590 0.275
Cl -2.760 -1.580 1.410
O 1.156 2.588 -0.057
H 1.039 -2.019 3.113
H 1.738 -4.072 -1.977
N 0.331 -2.302 0.096
H -1.752 1.618 2.909
H -1.487 -1.351 3.917
C 2.817 1.961 -3.652
C 0.462 2.133 -0.928
H -0.447 -2.937 0.129
H -0.021 -3.969 -1.787
C -1.612 -0.301 2.000
H 3.790 1.560 -3.896
C -0.986 1.729 -0.782
S -3.165 1.861 1.009